Calculated positions (Å), relaxed molecules. Atoms in the order of the SMILES, hydrogens last

{"atoms": ["C", "C", "C", "N", "C", "C", "C", "C", "O", "O", "C", "C", "C", "C", "F", "C", "C", "H", "H", "H", "H", "H", "H", "H", "H", "H", "H", "H", "H", "H", "H"],
 "positions": [[0.89, 1.17, -3.071], [0.203, 0.387, -2.243], [0.066, 0.649, -0.77], [0.656, -0.474, -0.05], [0.665, -0.426, 1.335], [1.386, -1.23, 2.13], [2.292, -2.308, 1.586], [3.52, -1.685, 0.987], [3.586, -1.228, -0.13], [4.555, -1.635, 1.844], [-1.394, 0.824, -0.405], [-2.229, -0.282, -0.247], [-3.579, -0.118, 0.037], [-4.078, 1.166, 0.161], [-5.382, 1.331, 0.442], [-3.28, 2.285, 0.014], [-1.931, 2.101, -0.27], [0.959, 0.949, -4.126], [1.402, 2.054, -2.711], [-0.301, -0.499, -2.61], [0.587, 1.589, -0.542], [1.534, -0.775, -0.454], [-0.013, 0.295, 1.776], [1.308, -1.111, 3.198], [1.786, -2.854, 0.787], [2.578, -3.001, 2.371], [5.266, -1.169, 1.385], [-1.811, -1.276, -0.334], [-4.239, -0.964, 0.166], [-3.709, 3.27, 0.127], [-1.29, 2.965, -0.388]]}

Bonds of each atom but hydrogen, with their lengths:
C1: C2 1.331, H18 1.080, H19 1.083
C2: C1 1.331, C3 1.502, H20 1.083
C3: C2 1.502, N4 1.459, C11 1.515, H21 1.099
N4: C3 1.459, C5 1.386, H22 1.012
C5: N4 1.386, C6 1.341, H23 1.084
C6: C5 1.341, C7 1.510, H24 1.077
C7: C6 1.510, C8 1.502, H25 1.092, H26 1.085
C8: C7 1.502, O9 1.209, O10 1.345
O9: C8 1.209
O10: C8 1.345, H27 0.966
C11: C3 1.515, C12 1.395, C17 1.392
C12: C11 1.395, C13 1.389, H28 1.082
C13: C12 1.389, C14 1.383, H29 1.081
C14: C13 1.383, F15 1.344, C16 1.382
F15: C14 1.344
C16: C14 1.382, C17 1.391, H30 1.080
C17: C11 1.392, C16 1.391, H31 1.082

Double bonds: C1=C2, C5=C6, C8=O9
Aromatic bonds: C11:C12, C11:C17, C12:C13, C13:C14, C14:C16, C16:C17

C3 [C@H]: H21, N4, C11 anticlockwise seen from C2
C5=C6 Z: N4 and C7 on the same side

SMILES: C=C[C@H](N/C=C\CC(=O)O)c1ccc(F)cc1


{"atoms": ["C", "Si", "C", "C", "C", "C", "C", "C", "C", "C", "C", "C", "H", "H", "H", "H", "H", "H", "H", "H", "H", "H", "H", "H", "H", "H", "H", "H", "H", "H", "H", "H"],
 "positions": [[-1.532, -0.313, 1.408], [0.014, 0.668, 1.783], [-0.322, 1.85, 3.193], [1.393, -0.49, 2.287], [0.462, 1.686, 0.291], [1.884, 1.977, -0.135], [1.032, 1.103, -1.002], [1.344, -0.342, -1.122], [0.556, -1.246, -1.715], [-0.766, -0.971, -2.299], [-1.821, -2.051, -2.229], [-1.185, -1.719, -3.543], [-2.356, 0.349, 1.136], [-1.364, -0.997, 0.575], [-1.849, -0.899, 2.273], [-1.094, 2.574, 2.927], [-0.66, 1.315, 4.082], [0.577, 2.408, 3.46], [1.159, -0.933, 3.257], [2.345, 0.033, 2.387], [1.522, -1.301, 1.571], [-0.221, 2.512, 0.113], [2.122, 2.972, -0.48], [2.679, 1.486, 0.41], [0.651, 1.565, -1.904], [2.288, -0.677, -0.706], [0.895, -2.276, -1.77], [-1.125, 0.044, -2.206], [-2.842, -1.743, -2.061], [-1.54, -2.979, -1.752], [-0.475, -2.421, -3.953], [-1.773, -1.185, -4.274]]}

Bonds of each atom but hydrogen, with their lengths:
C1: Si2 1.869, H13 1.091, H14 1.091, H15 1.092
Si2: C1 1.869, C3 1.870, C4 1.870, C5 1.861
C3: Si2 1.870, H16 1.091, H17 1.091, H18 1.091
C4: Si2 1.870, H19 1.092, H20 1.091, H21 1.090
C5: Si2 1.861, C6 1.513, C7 1.529, H22 1.086
C6: C5 1.513, C7 1.497, H23 1.080, H24 1.082
C7: C5 1.529, C6 1.497, C8 1.483, H25 1.083
C8: C7 1.483, C9 1.338, H26 1.085
C9: C8 1.338, C10 1.471, H27 1.086
C10: C9 1.471, C11 1.511, C12 1.511, H28 1.081
C11: C10 1.511, C12 1.497, H29 1.080, H30 1.081
C12: C10 1.511, C11 1.497, H31 1.079, H32 1.079

Double bond: C8=C9

C8=C9 Z: C7 and C10 on the same side

SMILES: C[Si](C)(C)[C@H]1C[C@H]1/C=C\C1CC1


{"atoms": ["C", "C", "O", "C", "C", "C", "Cl", "S", "C", "O", "H", "H", "H", "H", "H", "H", "H", "H", "H"],
 "positions": [[-0.399, 0.952, -2.59], [0.548, 1.403, -1.772], [0.938, 0.869, -0.577], [0.31, -0.335, -0.197], [-1.029, -0.129, 0.404], [-2.062, -0.961, 0.281], [-2.034, -2.386, -0.681], [1.499, -1.131, 0.982], [1.444, 0.141, 2.248], [0.802, -2.314, 1.532], [-1.006, 0.083, -2.385], [-0.574, 1.49, -3.508], [1.134, 2.284, -1.987], [0.276, -1.044, -1.027], [-1.163, 0.755, 1.012], [-3.009, -0.786, 0.765], [2.18, -0.143, 2.995], [1.698, 1.103, 1.807], [0.451, 0.147, 2.692]]}

Bonds of each atom but hydrogen, with their lengths:
C1: C2 1.330, H11 1.080, H12 1.078
C2: C1 1.330, O3 1.366, H13 1.080
O3: C2 1.366, C4 1.410
C4: O3 1.410, C5 1.482, S8 1.854, H14 1.092
C5: C4 1.482, C6 1.332, H15 1.081
C6: C5 1.332, Cl7 1.720, H16 1.078
Cl7: C6 1.720
S8: C4 1.854, C9 1.795, O10 1.479
C9: S8 1.795, H17 1.086, H18 1.088, H19 1.088
O10: S8 1.479

Double bonds: C1=C2, C5=C6, S8=O10

C4 [C@H]: H14, C5, S8 anticlockwise seen from O3
C5=C6 Z: C4 and Cl7 on the same side

SMILES: C=CO[C@H](/C=C\Cl)[S@@](C)=O


{"atoms": ["C", "C", "C", "C", "C", "C", "S", "C", "O", "H", "H", "H", "H", "H", "H", "H", "H"],
 "positions": [[1.207, -1.799, 2.176], [0.856, -1.903, 1.027], [0.432, -1.966, -0.371], [0.47, -0.591, -1.017], [-0.55, -0.174, -2.04], [-0.684, 0.356, -0.862], [-1.636, 1.324, 0.24], [-0.234, 2.289, 0.827], [-2.507, 2.22, -0.541], [1.514, -1.731, 3.189], [-0.582, -2.363, -0.428], [1.083, -2.653, -0.916], [1.47, -0.165, -1.068], [-0.898, -0.274, -3.051], [0.188, 2.837, -0.012], [0.494, 1.613, 1.271], [-0.625, 2.974, 1.574]]}

Bonds of each atom but hydrogen, with their lengths:
C1: C2 1.206, H10 1.061
C2: C1 1.206, C3 1.462
C3: C2 1.462, C4 1.520, H11 1.090, H12 1.092
C4: C3 1.520, C5 1.504, C6 1.501, H13 1.088
C5: C4 1.504, C6 1.299, H14 1.074
C6: C4 1.501, C5 1.299, S7 1.749
S7: C6 1.749, C8 1.800, O9 1.474
C8: S7 1.800, H15 1.087, H16 1.088, H17 1.086
O9: S7 1.474

Double bonds: C5=C6, S7=O9
Triple bond: C1#C2

SMILES: C#CC[C@H]1C=C1[S@@](C)=O


{"atoms": ["C", "O", "P", "O", "O", "O", "C", "C", "N", "H", "H", "H", "H", "H", "H", "H", "H", "H", "H"],
 "positions": [[2.545, 2.184, 0.797], [1.932, 1.365, -0.208], [0.575, 0.672, 0.149], [-0.533, 1.534, 0.557], [0.993, -0.409, 1.215], [0.308, -0.116, -1.197], [-1.044, -0.456, -1.52], [-1.502, -1.705, -0.797], [-1.521, -1.503, 0.658], [3.382, 2.678, 0.318], [1.835, 2.921, 1.164], [2.899, 1.563, 1.617], [0.201, -0.978, 1.334], [-1.058, -0.631, -2.593], [-1.691, 0.389, -1.284], [-2.484, -1.974, -1.201], [-0.812, -2.519, -1.017], [-2.102, -0.705, 0.892], [-1.918, -2.311, 1.117]]}

Bonds of each atom but hydrogen, with their lengths:
C1: O2 1.434, H10 1.084, H11 1.087, H12 1.088
O2: C1 1.434, P3 1.565
P3: O2 1.565, O4 1.462, O5 1.575, O6 1.582
O4: P3 1.462
O5: P3 1.575, H13 0.982
O6: P3 1.582, C7 1.431
C7: O6 1.431, C8 1.514, H14 1.087, H15 1.090
C8: C7 1.514, N9 1.469, H16 1.095, H17 1.090
N9: C8 1.469, H18 1.014, H19 1.011

Double bond: P3=O4

SMILES: CO[P@](=O)(O)OCCN


{"atoms": ["N", "C", "C", "C", "C", "N", "C", "C", "C", "O", "N", "H", "H", "H", "H", "H", "H", "H", "H", "H", "H", "H"],
 "positions": [[-0.723, -3.427, -0.038], [0.136, -2.304, -0.384], [-0.251, -1.048, 0.349], [-1.09, -1.046, 1.453], [-1.342, 0.186, 2.038], [-0.82, 1.326, 1.586], [-0.017, 1.224, 0.521], [0.599, 2.495, 0.008], [0.926, 2.471, -1.478], [1.986, 1.591, -1.791], [0.285, 0.087, -0.115], [-0.305, -4.294, -0.345], [-1.615, -3.35, -0.508], [0.167, -2.062, -1.451], [1.158, -2.55, -0.09], [-1.511, -1.964, 1.83], [-1.988, 0.268, 2.903], [-0.084, 3.312, 0.239], [1.52, 2.678, 0.568], [1.246, 3.464, -1.789], [0.027, 2.216, -2.047], [1.697, 0.73, -1.462]]}

Bonds of each atom but hydrogen, with their lengths:
N1: C2 1.456, H12 1.010, H13 1.011
C2: N1 1.456, C3 1.505, H14 1.095, H15 1.092
C3: C2 1.505, C4 1.387, N11 1.338
C4: C3 1.387, C5 1.387, H16 1.078
C5: C4 1.387, N6 1.333, H17 1.083
N6: C5 1.333, C7 1.338
C7: N6 1.338, C8 1.503, N11 1.337
C8: C7 1.503, C9 1.522, H18 1.090, H19 1.093
C9: C8 1.522, O10 1.413, H20 1.089, H21 1.094
O10: C9 1.413, H22 0.966
N11: C3 1.338, C7 1.337

Aromatic bonds: C3:C4, C3:N11, C4:C5, C5:N6, N6:C7, C7:N11

SMILES: NCc1ccnc(CCO)n1


{"atoms": ["C", "O", "C", "O", "C", "C", "N", "O", "C", "C", "C", "C", "C", "C", "H", "H", "H", "H", "H", "H", "H", "H", "H", "H", "H", "H", "H"],
 "positions": [[-2.579, -3.497, 1.239], [-2.288, -2.16, 1.665], [-2.246, -1.261, 0.674], [-2.431, -1.546, -0.484], [-1.979, 0.126, 1.202], [-1.018, 0.908, 0.325], [-1.579, 1.178, -0.958], [0.18, 0.107, 0.313], [1.313, 0.654, -0.207], [1.467, 2.0, -0.535], [2.688, 2.448, -1.038], [3.75, 1.575, -1.217], [3.586, 0.231, -0.886], [2.379, -0.229, -0.389], [-1.813, -3.845, 0.55], [-3.546, -3.533, 0.745], [-2.585, -4.095, 2.142], [-2.93, 0.656, 1.238], [-1.581, 0.051, 2.21], [-0.788, 1.854, 0.819], [-0.925, 1.662, -1.557], [-1.863, 0.313, -1.401], [0.665, 2.709, -0.398], [2.798, 3.493, -1.29], [4.692, 1.931, -1.609], [4.404, -0.463, -1.02], [2.235, -1.268, -0.131]]}

Bonds of each atom but hydrogen, with their lengths:
C1: O2 1.433, H15 1.087, H16 1.086, H17 1.083
O2: C1 1.433, C3 1.339
C3: O2 1.339, O4 1.207, C5 1.508
O4: C3 1.207
C5: C3 1.508, C6 1.518, H18 1.089, H19 1.086
C6: C5 1.518, N7 1.426, O8 1.441, H20 1.092
N7: C6 1.426, H21 1.010, H22 1.012
O8: C6 1.441, C9 1.361
C9: O8 1.361, C10 1.394, C14 1.396
C10: C9 1.394, C11 1.394, H23 1.079
C11: C10 1.394, C12 1.386, H24 1.081
C12: C11 1.386, C13 1.394, H25 1.081
C13: C12 1.394, C14 1.384, H26 1.081
C14: C9 1.396, C13 1.384, H27 1.080

Double bond: C3=O4
Aromatic bonds: C9:C10, C9:C14, C10:C11, C11:C12, C12:C13, C13:C14

C6 [C@H]: H20, N7, O8 anticlockwise seen from C5

SMILES: COC(=O)C[C@H](N)Oc1ccccc1


{"atoms": ["Cl", "C", "Si", "C", "C", "C", "N", "C", "C", "H", "H", "H", "H", "H", "H", "H", "H"],
 "positions": [[3.045, 0.839, 0.681], [1.709, 0.994, 1.867], [0.511, -0.436, 1.643], [-0.304, -0.342, -0.031], [-1.608, 0.138, -0.17], [-2.177, 0.227, -1.435], [-1.544, -0.126, -2.556], [-0.298, -0.587, -2.426], [0.356, -0.714, -1.206], [1.235, 1.957, 1.692], [2.159, 1.001, 2.857], [-0.538, -0.326, 2.679], [1.261, -1.695, 1.793], [-2.186, 0.437, 0.695], [-3.188, 0.597, -1.556], [0.201, -0.871, -3.344], [1.368, -1.094, -1.182]]}

Bonds of each atom but hydrogen, with their lengths:
Cl1: C2 1.793
C2: Cl1 1.793, Si3 1.879, H10 1.088, H11 1.087
Si3: C2 1.879, C4 1.864, H12 1.478, H13 1.473
C4: Si3 1.864, C5 1.396, C9 1.398
C5: C4 1.396, C6 1.390, H14 1.082
C6: C5 1.390, N7 1.335, H15 1.083
N7: C6 1.335, C8 1.335
C8: N7 1.335, C9 1.390, H16 1.083
C9: C4 1.398, C8 1.390, H17 1.081

Aromatic bonds: C4:C5, C4:C9, C5:C6, C6:N7, N7:C8, C8:C9

SMILES: ClC[SiH2]c1ccncc1